## Calculated bonds broken and formed (gas phase, 298.15 K, bond dissociation enthalpies in kJ/mol, ±2 kJ/mol)

Cc1cscc1[N+](=O)[O-] + OO → O=[N+]([O-])c1cscc1O + CO; broken C-C in Cc1cscc1[N+](=O)[O-] 455, O-O in OO 210; formed C-O in O=[N+]([O-])c1cscc1O 490, C-O in CO 384; ΔH 665 - 874 = -209 kJ/mol

Clc1ccsc1 + O → Oc1cscc1Cl + [H][H]; broken C-H in Clc1ccsc1 490, O-H in O 496; formed C-O in Oc1cscc1Cl 477, H-H in [H][H] 435; ΔH 986 - 912 = 74 kJ/mol

Clc1cscc1Cc1ccccc1 + S → Sc1ccccc1 + Cc1cscc1Cl; broken C-C in Clc1cscc1Cc1ccccc1 384, S-H in S 380; formed C-S in Sc1ccccc1 366, C-H in Cc1cscc1Cl 379; ΔH 764 - 745 = 19 kJ/mol

FC(F)(F)c1cscc1-c1ccccc1 + N → Nc1ccccc1 + FC(F)(F)c1ccsc1; broken C-C in FC(F)(F)c1cscc1-c1ccccc1 503, N-H in N 449; formed C-N in Nc1ccccc1 435, C-H in FC(F)(F)c1ccsc1 489; ΔH 952 - 924 = 28 kJ/mol

FC(F)(F)c1cscc1Cc1ccccc1 + [H][H] → c1ccc(Cc2ccsc2)cc1 + FC(F)F; broken C-C in FC(F)(F)c1cscc1Cc1ccccc1 475, H-H in [H][H] 435; formed C-H in c1ccc(Cc2ccsc2)cc1 481, C-H in FC(F)F 446; ΔH 910 - 927 = -17 kJ/mol